Electron affinities of radicals, calculated (gas phase, 298.15 K, ±0.6 kcal/mol):

radical                         anion                            electron affinity (kcal/mol)
O=C([CH]c1ccccc1)c1ccccc1       O=C([CH-]c1ccccc1)c1ccccc1       52.7
[O]C(=O)CC(=O)c1cccc(C2CC2)c1   O=C([O-])CC(=O)c1cccc(C2CC2)c1   91.1
O=C(O)[CH]C(=O)c1cccc(C2CC2)c1  O=C(O)[CH-]C(=O)c1cccc(C2CC2)c1  77.5
[O]C(=O)CC(=O)c1cccc(S)c1       O=C([O-])CC(=O)c1cccc(S)c1       91.0
O=C(O)[CH]C(=O)c1cccc(S)c1      O=C(O)[CH-]C(=O)c1cccc(S)c1      81.1
O=C(O)CC(=O)c1cccc([S])c1       O=C(O)CC(=O)c1cccc([S-])c1       70.7